# Tautomers (calculated, isolated molecules, 298.15 K, ±2 kJ/mol)

tautomer A: tautomer B | ΔH (A to B) (kJ/mol) | ΔG (A to B) (kJ/mol)
- CCC(N)C(=O)OCC1CC1: CCC(=N)C(O)OCC1CC1 | 82 | 83
- CCC(N)C(=O)OCC1CC1: CC=C(N)C(O)OCC1CC1 | 90 | 88
- CCC(N)C(=O)OCC1CC1: CCC(N)=C(O)OCC1CC1 | 111 | 110